Calculated reaction thermochemistry (isolated molecules, 298.15 K, ±3 kJ/mol):

reaction: type; ΔH (kJ/mol)
- N#CN1CCC(Br)C1 -> N#CN1C=CCC1 + Br: loss of hydrogen bromide; 58.6
- N#CN1CCC(Br)C1 + ClCl -> N#CN1CCC(Br)C1Cl + Cl: chlorination of a saturated carbon; -132.5
- N#CN1CCC(Br)C1 + ClCl -> N#CN1CC(Cl)C(Br)C1 + Cl: chlorination of a saturated carbon; -119.3
- N#CN1CCC(Br)C1 -> N#CN1CC=CC1 + Br: loss of hydrogen bromide; 65.2
- N#CN1CCC(Br)C1 + O -> NC(=O)N1CCC(Br)C1: addition of water to the C≡N bond; -135.0
- N#CN1CCC(Br)C1 + N -> N#CN1CCC(N)C1 + Br: exchange of bromine for amino; 15.5
- N#CN1CCC(Br)C1 + Cl -> N#CN1CCC(Cl)C1 + Br: exchange of bromine for chlorine; 7.3
- N#CN1CCOC(C2CC2)C1 + [H][H] -> CC(C)C1CN(C#N)CCO1: opening of the three-membered ring with hydrogen; -156.3
- N#CN1CCOC(C2CC2)C1 + [H][H] -> CCCC1CN(C#N)CCO1: opening of the three-membered ring with hydrogen; -152.1
- N#CN1CCOC(C2CC2)C1 + ClCl -> N#CN1CCOC(C2CC2Cl)C1 + Cl: chlorination of a saturated carbon; -116.1
- N#CN1CCOC(C2CC2)C1 + O -> NC(=O)N1CCOC(C2CC2)C1: addition of water to the C≡N bond; -123.4
- N#CN1CCOC(C2CC2)C1 + ClCl -> N#CN1CCOC(C2(Cl)CC2)C1 + Cl: chlorination of a saturated carbon; -120.7
- CC(=O)NC1CC(=O)N(C(C)C)C1 + O -> CC(=O)O + CC(C)N1CC(N)CC1=O: hydrolysis of the C(=O)-N bond; 25.0
- CC(=O)NC1CC(=O)N(C(C)C)C1 + ClCl -> CC(=O)NC1CC(=O)N(C(C)C)C1Cl + Cl: chlorination of a saturated carbon; -139.5
- CC(=O)NC1CC(=O)N(C(C)C)C1 + C -> CC + CC(C)N1CC(NC=O)CC1=O: exchange of groups with methane; 38.6
- CC(=O)NC1CC(=O)N(C(C)C)C1 + ClCl -> CC(C)N1CC(NC(=O)CCl)CC1=O + Cl: chlorination of a saturated carbon; -112.0